**Heats of reaction (calculated, isolated molecules, 298.15 K, ±3 kJ/mol)**

| reaction | type | reaction enthalpy (kJ/mol) | ΔG (kJ/mol) |
| --- | --- | --- | --- |
| CC(=O)C1=NOCC1 + C#N (hydrogen cyanide) -> CC(O)(C#N)C1=NOCC1 | addition of hydrogen cyanide to the carbonyl group | -30 | 19 |
| CC(=O)C1=NOCC1 + [H][H] (hydrogen) -> CC(=O)C1CCON1 | hydrogenation of the C=N bond | -41 | -3 |
| CC(=O)C1=NOCC1 + CN (methylamine) -> CN=C(C)C1=NOCC1 + O (water) | imine formation with methylamine | -12 | -7 |
| CC(=O)C1=NOCC1 + [H][H] (hydrogen) -> CC(O)C1=NOCC1 | hydrogenation of the C=O bond | -54 | -15 |
| CC(=O)C1=NOCC1 + CO (methanol) -> COC(C)(O)C1=NOCC1 | addition of methanol to the carbonyl group | -32 | 26 |
| CC(=O)C1=NOCC1 + O (water) -> CC(O)(O)C1=NOCC1 | hydration of the carbonyl group | -13 | 39 |
| CC(=O)C1=NOCC1 + C (methane) -> CC1=NOCC1 + CC=O (acetaldehyde) | exchange of groups with methane | 37 | 30 |
| CC(=O)C1=NOCC1 + ClCl (chlorine) -> CC(=O)C1=NOC(Cl)C1 + Cl (hydrogen chloride) | chlorination of a saturated carbon | -132 | -128 |
| CC(C)(C)C1=NOCC1 + ClCl (chlorine) -> CC(C)(CCl)C1=NOCC1 + Cl (hydrogen chloride) | chlorination of a saturated carbon | -118 | -116 |
| CC(C)(C)C1=NOCC1 + [H][H] (hydrogen) -> CC(C)(C)C1CCON1 | hydrogenation of the C=N bond | -40 | -2 |
| CC(C)(C)C1=NOCC1 + ClCl (chlorine) -> CC(C)(C)C1=NOC(Cl)C1 + Cl (hydrogen chloride) | chlorination of a saturated carbon | -140 | -137 |
| CC(C)(C)C1=NOCC1 + C (methane) -> CC (ethane) + CC(C)C1=NOCC1 | exchange of groups with methane | 21 | 14 |
| CC(C)(C)C1=NOCC1 + C (methane) -> CC(C)C (isobutane) + CC1=NOCC1 | exchange of groups with methane | 17 | 9 |